Calculated bonds broken and formed (isolated molecules, 298.15 K, bond dissociation enthalpies in kcal/mol, ±0.4 kcal/mol)

C#CCPCCl + N (ammonia) -> NCCl + C#CCP
Broken: C-P in C#CCPCCl 71.1, N-H in N (ammonia) 107.2
Formed: C-N in NCCl 89.0, P-H in C#CCP 81.9
ΔH = 178.3 - 170.9 = 7.4 kcal/mol

C#CCPCSC + [H][H] (hydrogen) -> CSCP + C#CC (propyne)
Broken: P-C in C#CCPCSC 62.9, H-H in [H][H] (hydrogen) 104.1
Formed: P-H in CSCP 81.8, C-H in C#CC (propyne) 91.5
ΔH = 167.0 - 173.3 = -6.3 kcal/mol

C=C(C)CP + CCl (chloromethane) -> C=C(C)C (isobutene) + PCCl
Broken: C-C in C=C(C)CP 94.5, C-Cl in CCl (chloromethane) 83.6
Formed: C-C in C=C(C)C (isobutene) 99.2, C-Cl in PCCl 78.7
ΔH = 178.1 - 177.9 = 0.2 kcal/mol